# Calculated enthalpies of isomers (isolated molecules, 298.15 K, machine-learned potential, ±1 kJ/mol)

## C14H17NO

| isomer | relative enthalpy (kJ/mol) |
| --- | --- |
| CC(=O)[C@H]1CC[C@H](/C=N/c2ccccc2)C1 | 0 |
| CC(=O)[C@H]1CC[C@@H](/C=N/c2ccccc2)C1 | 2 |
| CC(=O)[C@H]1CC[C@@H](/C=N\c2ccccc2)C1 | 11 |
| CC(=O)[C@H]1CC[C@H](/C=N\c2ccccc2)C1 | 11 |

## C8H17NO

| isomer | relative enthalpy (kJ/mol) |
| --- | --- |
| CC[C@H]1CNC[C@@H](CO)C1 | 0 |
| CC[C@H]1CNC[C@H](CO)C1 | 24 |